# Reaction thermochemistry (calculated, gas phase, 298.15 K, ±0.5 kcal/mol)

| reaction | ΔH (kcal/mol) | Gibbs energy of reaction (kcal/mol) | log10 K |
| --- | --- | --- | --- |
| N=C(O)CC=O + ClCl (chlorine) -> N=C(O)C(Cl)C=O + Cl (hydrogen chloride) | -24.5 | -23.9 | 17.5 |
| N=C(O)CC=O + C (methane) -> C=O (formaldehyde) + CCC(=N)O | 9.1 | 7.8 | -5.7 |
| N=C(O)CCC(=O)O + CO (methanol) -> COC(=O)CCC(=N)O + O (water) | -4.7 | -3.9 | 2.8 |
| N=C(O)CCC(=O)O + C (methane) -> CCCC(=N)O + O=CO (formic acid) | 10.1 | 7.3 | -5.3 |
| N=C(O)CCCl -> C=CC(=N)O + Cl (hydrogen chloride) | 13.1 | 2.8 | -2.0 |
| N=C(O)CCCl + ClCl (chlorine) -> N=C(O)CC(Cl)Cl + Cl (hydrogen chloride) | -26.7 | -26.1 | 19.1 |
| N=C(O)CCF + C (methane) -> CC(=N)O + CCF | 0.9 | -1.3 | 1.0 |
| N=C(O)CCF + C (methane) -> CCC(=N)O + CF (fluoromethane) | 5.4 | 3.9 | -2.9 |
| N=C(O)CF + C (methane) -> CC(=N)O + CF (fluoromethane) | 3.1 | 1.7 | -1.2 |
| N=C(O)CF + [H][H] (hydrogen) -> NC(O)CF | -14.9 | -6.3 | 4.6 |
| N=C(O)CO + C (methane) -> CC(=N)O + CO (methanol) | 4.4 | 2.2 | -1.6 |
| N=C(O)CO + [H][H] (hydrogen) -> NC(O)CO | -14.3 | -5.3 | 3.9 |
| N=C(O)COC(F)(F)F + C (methane) -> CCOC(F)(F)F + N=CO | 4.5 | 2.4 | -1.7 |
| N=C(O)COC(F)(F)F + [H][H] (hydrogen) -> NC(O)COC(F)(F)F | -15.5 | -6.9 | 5.1 |
| N=C(O)C[SiH3] + C (methane) -> CC[SiH3] + N=CO | 9.6 | 7.9 | -5.8 |
| N=C(O)C[SiH3] + ClCl (chlorine) -> N=C(O)C([SiH3])Cl + Cl (hydrogen chloride) | -25.6 | -24.8 | 18.2 |
| CC(C)CC(=O)Br + C (methane) -> CC(=O)Br + CC(C)C (isobutane) | 3.0 | 1.4 | -1.0 |
| CC(C)CC(=O)Br + ClCl (chlorine) -> CC(CCl)CC(=O)Br + Cl (hydrogen chloride) | -28.7 | -27.9 | 20.4 |
| N#CCC(=O)Br + C (methane) -> C#N (hydrogen cyanide) + CCC(=O)Br | 2.0 | 1.6 | -1.2 |
| N#CCC(=O)Br + C (methane) -> CC#N (acetonitrile) + CC(=O)Br | -5.5 | -6.7 | 4.9 |
| O=C(Br)CBr + C (methane) -> CCBr (bromoethane) + O=CBr | 4.8 | 3.0 | -2.2 |
| O=C(Br)CBr + Cl (hydrogen chloride) -> O=C(Cl)CBr + Br (hydrogen bromide) | 0.9 | 0.9 | -0.6 |
| O=C(Br)CC(F)(F)F + C (methane) -> CCC(F)(F)F + O=CBr | 4.0 | 2.0 | -1.5 |
| O=C(Br)CC(F)(F)F + Cl (hydrogen chloride) -> O=C(Cl)CC(F)(F)F + Br (hydrogen bromide) | 0.8 | 0.8 | -0.6 |